## Calculated electron affinities of radicals (gas phase, 298.15 K, machine-learned potential, ±0.02 eV)

radical: anion, electron affinity (eV)
- [O]Cc1csnc1Cl: [O-]Cc1csnc1Cl, 2.536